# Computed heats of reaction (isolated molecules, 298.15 K, ±0.03 eV)

{"reaction": "CC(=S)c1cccs1 + O[N+](=O)[O-] -> CC(=S)c1ccc([N+](=O)[O-])s1 + O", "type": "nitration of the aromatic ring with nitric acid", "delta_h_ev": -1.092, "delta_g_ev": -1.035}
{"reaction": "CC(=S)c1cccs1 + O[N+](=O)[O-] -> CC(=S)c1cc([N+](=O)[O-])cs1 + O", "type": "nitration of the aromatic ring with nitric acid", "delta_h_ev": -1.226, "delta_g_ev": -1.168}
{"reaction": "COC(=O)c1ccc(C)nn1 + O[N+](=O)[O-] -> COC(=O)c1nnc(C)cc1[N+](=O)[O-] + O", "type": "nitration of the aromatic ring with nitric acid", "delta_h_ev": -0.891, "delta_g_ev": -0.830}
{"reaction": "COC(=O)c1ccc(C)nn1 + O[N+](=O)[O-] -> COC(=O)c1cc([N+](=O)[O-])c(C)nn1 + O", "type": "nitration of the aromatic ring with nitric acid", "delta_h_ev": -1.029, "delta_g_ev": -0.938}
{"reaction": "COC1CCC(S)C1 + ClCl -> COC1CC(S)C(Cl)C1 + Cl", "type": "chlorination of a saturated carbon", "delta_h_ev": -1.374, "delta_g_ev": -1.341}
{"reaction": "COC1CCC(S)C1 + ClCl -> COC1CC(S)CC1Cl + Cl", "type": "chlorination of a saturated carbon", "delta_h_ev": -1.342, "delta_g_ev": -1.328}
{"reaction": "NCc1coc(Br)n1 + O[N+](=O)[O-] -> NCc1nc(Br)oc1[N+](=O)[O-] + O", "type": "nitration of the aromatic ring with nitric acid", "delta_h_ev": -0.956, "delta_g_ev": -0.901}
{"reaction": "NCc1coc(Br)n1 + ClCl -> NC(Cl)c1coc(Br)n1 + Cl", "type": "chlorination of a saturated carbon", "delta_h_ev": -1.426, "delta_g_ev": -1.391}